## Conformers of CC(=O)NC(=S)CC(C)(C)C (calculated, isolated molecules, atoms numbered as in the SMILES, hydrogens last, ±0.1 kcal/mol)

| conformer | shape | energy above the lowest (kcal/mol) |
| --- | --- | --- |
| 1 | C1-C2-N4-C5 177°; C2-N4-C5-S6 -169°; N4-C5-C7-C8 90°; C5-C7-C8-C9 -54° | 0.00 |
| 2 | C1-C2-N4-C5 -174°; C2-N4-C5-S6 172°; N4-C5-C7-C8 -92°; C5-C7-C8-C9 168° | 0.04 |
| 3 | C1-C2-N4-C5 0°; C2-N4-C5-S6 2°; N4-C5-C7-C8 86°; C5-C7-C8-C9 62° | 0.86 |
| 4 | C1-C2-N4-C5 -1°; C2-N4-C5-S6 4°; N4-C5-C7-C8 84°; C5-C7-C8-C9 59° | 0.87 |
| 5 | C1-C2-N4-C5 -179°; C2-N4-C5-S6 -177°; N4-C5-C7-C8 177°; C5-C7-C8-C9 -61° | 2.55 |